Proton affinities of CC(CCl)N(C)C (computed, isolated molecules, 298.15 K, machine-learned potential, ±1.8 kJ/mol)

ion formed        atom  proton affinity (kJ/mol)
CC(CCl)[NH+](C)C  N     965.1